**Reaction thermochemistry (calculated, gas phase, 298.15 K, machine-learned potential, ±0.6 kcal/mol)**

reaction,type,reaction enthalpy (kcal/mol)
Oc1cc(Cl)n[nH]1 + O[N+](=O)[O-] → O=[N+]([O-])c1c(Cl)n[nH]c1O + O,nitration of the aromatic ring with nitric acid,-31.1
Oc1cc(Cl)n[nH]1 + ClCl → Oc1[nH]nc(Cl)c1Cl + Cl,chlorination of the aromatic ring,-25.8
c1onc2c1CCCS2 + O[N+](=O)[O-] → O=[N+]([O-])c1onc2c1CCCS2 + O,nitration of the aromatic ring with nitric acid,-23.0
c1onc2c1CCCS2 + ClCl → ClC1CCSc2nocc21 + Cl,chlorination of a saturated carbon,-29.6
c1onc2c1CCCS2 + OO → O=S1CCCc2conc21 + O,oxidation of the sulfur atom with hydrogen peroxide,-45.9
c1onc2c1CCCS2 + ClCl → Clc1onc2c1CCCS2 + Cl,chlorination of the aromatic ring,-27.3
c1onc2c1CCCS2 + ClCl → ClC1CCc2conc2S1 + Cl,chlorination of a saturated carbon,-28.4